**Interaction energies (calculated, isolated molecules, molecules kept rigid in the shapes that they have in contact, zero with the same shapes far apart, ±0.1 kcal/mol)**

dimethylamine (CNC) and OC=O, N···H

| distance (Å) | energy (kcal/mol) |
| --- | --- |
| 1.27 | -4.2 |
| 1.47 | -13.7 |
| 1.67 | -15.7 |
| 1.87 | -14.6 |
| 2.07 | -12.5 |
| 2.37 | -9.3 |
| 2.67 | -6.6 |
| 3.17 | -3.7 |
| 3.67 | -2.2 |
| 4.67 | -0.8 |
| 5.67 | -0.4 |
| 7.67 | -0.1 |

Cl/C=C/CBr and c1cnc[nH]1, Br···N

| distance (Å) | energy (kcal/mol) |
| --- | --- |
| 3.14 | -4.2 |
| 3.34 | -6.7 |
| 3.54 | -7.3 |
| 3.74 | -7.0 |
| 3.94 | -6.2 |
| 4.24 | -5.0 |
| 4.54 | -3.8 |
| 5.04 | -2.4 |
| 5.54 | -1.6 |
| 6.54 | -0.7 |
| 7.54 | -0.4 |
| 9.54 | -0.1 |

N/C=C/C[SiH3] and toluene (Cc1ccccc1), N···C

| distance (Å) | energy (kcal/mol) |
| --- | --- |
| 3.19 | -3.0 |
| 3.39 | -4.9 |
| 3.59 | -5.3 |
| 3.79 | -5.0 |
| 3.99 | -4.5 |
| 4.29 | -3.6 |
| 4.59 | -2.7 |
| 5.09 | -1.7 |
| 5.59 | -1.1 |
| 6.59 | -0.5 |
| 7.59 | -0.3 |
| 9.59 | -0.1 |

O=C[C@@H](O)CO and chloromethane (CCl), C···Cl

| distance (Å) | energy (kcal/mol) |
| --- | --- |
| 3.31 | -3.0 |
| 3.51 | -4.4 |
| 3.71 | -4.7 |
| 3.91 | -4.5 |
| 4.11 | -4.1 |
| 4.41 | -3.3 |
| 4.71 | -2.6 |
| 5.21 | -1.7 |
| 5.71 | -1.1 |
| 6.71 | -0.5 |
| 7.71 | -0.3 |
| 9.71 | -0.1 |